# Bonds broken and formed (calculated, gas phase, 298.15 K, bond dissociation enthalpies in kJ/mol, ±2 kJ/mol)

CCc1conc1C(C)(C)C + hydrogen chloride (Cl) → chloroethane (CCCl) + CC(C)(C)c1ccon1; broken C-C in CCc1conc1C(C)(C)C 458.7, Cl-H in hydrogen chloride (Cl) 431.1; formed C-Cl in chloroethane (CCCl) 354.2, C-H in CC(C)(C)c1ccon1 505.5; ΔH 889.8 - 859.7 = 30.1 kJ/mol

CCc1conn1 + chloromethane (CCl) → ethane (CC) + ClCc1conn1; broken C-C in CCc1conn1 335.3, C-Cl in chloromethane (CCl) 349.7; formed C-C in ethane (CC) 376.5, C-Cl in ClCc1conn1 298.0; ΔH 685.0 - 674.5 = 10.5 kJ/mol